Computed reaction enthalpies from bond strengths (gas phase, 298.15 K, bond dissociation enthalpies in kJ/mol, from a machine-learned potential, ±2 kJ/mol):

O=C(O)C=CBr + methane, C -> COC(=O)C=CBr + hydrogen, [H][H]; broken O-H in O=C(O)C=CBr 462.5, C-H in methane, C 438.0; formed O-C in COC(=O)C=CBr 372.3, H-H in hydrogen, [H][H] 435.4; ΔH 900.5 - 807.7 = 92.8 kJ/mol

O=C(O)C=CC(=O)O + hydrogen peroxide, OO -> O=C(O)O + O=C(O)C=CO; broken C-C in O=C(O)C=CC(=O)O 433.9, O-O in hydrogen peroxide, OO 209.5; formed C-O in O=C(O)O 465.2, C-O in O=C(O)C=CO 501.2; ΔH 643.4 - 966.4 = -323.0 kJ/mol

O=C(O)C=COc1ccccc1 + methane, C -> methanol, CO + O=CC=COc1ccccc1; broken O-C in O=C(O)C=COc1ccccc1 452.1, C-H in methane, C 438.0; formed O-C in methanol, CO 384.1, C-H in O=CC=COc1ccccc1 375.0; ΔH 890.1 - 759.1 = 131.0 kJ/mol

O=C(O)C=Cc1cccs1 + hydrogen fluoride, F -> O=C(O)C=CF + thiophene, c1ccsc1; broken C-C in O=C(O)C=Cc1cccs1 523.4, F-H in hydrogen fluoride, F 570.3; formed C-F in O=C(O)C=CF 522.6, C-H in thiophene, c1ccsc1 493.2; ΔH 1093.7 - 1015.8 = 77.9 kJ/mol

C#CCC=CC(=O)OCC(C)=O + hydrogen sulfide, S -> CC(=O)CS + C#CCC=CC(=O)O; broken C-O in C#CCC=CC(=O)OCC(C)=O 343.2, S-H in hydrogen sulfide, S 380.5; formed C-S in CC(=O)CS 285.9, O-H in C#CCC=CC(=O)O 458.7; ΔH 723.7 - 744.6 = -20.9 kJ/mol